Reaction enthalpies from bond strengths, computed (gas phase, 298.15 K, bond dissociation enthalpies in kJ/mol, ±1.8 kJ/mol)

CC(CF)=NO + hydrogen chloride, Cl → CC(Cl)=NO + fluoromethane, CF: ΔH 35 kJ/mol
  broken: C-C in CC(CF)=NO 404, Cl-H in hydrogen chloride, Cl 431
  formed: C-Cl in CC(Cl)=NO 377, C-H in fluoromethane, CF 423